Heats of reaction (computed, gas phase, 298.15 K, machine-learned potential, ±0.6 kcal/mol)

| reaction | reaction enthalpy (kcal/mol) | ΔG (kcal/mol) |
| --- | --- | --- |
| OCC(CO)OC(F)(F)F -> C=C(CO)OC(F)(F)F + water (O) | 9.7 | -1.9 |
| OCC(CO)OC(F)(F)F + chlorine (ClCl) -> OCC(OC(F)(F)F)C(O)Cl + hydrogen chloride (Cl) | -32.4 | -31.8 |
| OCC(CO)OC(F)(F)F + methane (C) -> CC(CO)OC(F)(F)F + methanol (CO) | 4.4 | 1.9 |
| OCC(CO)OC(F)(F)F + methane (C) -> ethanol (CCO) + OCCOC(F)(F)F | 4.7 | 1.8 |
| OCC(CO)OC(F)(F)F -> O=CC(CO)OC(F)(F)F + hydrogen ([H][H]) | 20.3 | 11.1 |
| OCC(CO)OC(F)(F)F + chlorine (ClCl) -> OCC(Cl)(CO)OC(F)(F)F + hydrogen chloride (Cl) | -28.0 | -27.0 |
| OCC(CO)c1ccc(F)cc1 + chlorine (ClCl) -> OCC(c1ccc(F)cc1)C(O)Cl + hydrogen chloride (Cl) | -34.7 | -34.2 |
| OCC(CO)c1ccc(F)cc1 + nitric acid (O[N+](=O)[O-]) -> O=[N+]([O-])c1cc(C(CO)CO)ccc1F + water (O) | -23.3 | -21.8 |
| OCC(CO)c1ccc(F)cc1 -> C=C(CO)c1ccc(F)cc1 + water (O) | 7.4 | -4.4 |
| OCC(CO)c1ccc(F)cc1 + chlorine (ClCl) -> OCC(CO)c1ccc(F)c(Cl)c1 + hydrogen chloride (Cl) | -26.7 | -26.0 |
| OCC(CO)c1ccc(F)cc1 + methane (C) -> Cc1ccc(F)cc1 + OCCCO | 3.7 | 0.1 |
| OCC(CO)c1ccc(F)cc1 -> O=CC(CO)c1ccc(F)cc1 + hydrogen ([H][H]) | 16.5 | 7.1 |
| OCC(CO)c1ccc(F)cc1 + methane (C) -> ethanol (CCO) + OCCc1ccc(F)cc1 | 4.1 | 0.8 |
| OCC(CO)c1ccc(F)cc1 + nitric acid (O[N+](=O)[O-]) -> O=[N+]([O-])c1cc(F)ccc1C(CO)CO + water (O) | -26.0 | -24.8 |
| C#CCC(Cl)CO + water (O) -> C#CCC(O)CO + hydrogen chloride (Cl) | 3.6 | 4.0 |
| C#CCC(Cl)CO -> C#CCC(Cl)C=O + hydrogen ([H][H]) | 21.8 | 12.5 |
| C#CCC(Cl)CO -> C#CCC=CO + hydrogen chloride (Cl) | 13.9 | 3.1 |
| C#CCC(Cl)CO -> C#CC=CCO + hydrogen chloride (Cl) | 15.1 | 3.9 |
| C#CCC(Cl)CO -> C#CCC(=C)Cl + water (O) | 10.0 | -1.2 |
| C#CCC(Cl)CO + methane (C) -> ethylacetylene (C#CCC) + OCCCl | 5.2 | 3.0 |
| C#CCC(Cl)CO + chlorine (ClCl) -> C#CCC(Cl)C(O)Cl + hydrogen chloride (Cl) | -32.1 | -31.3 |
| C#CCC(Cl)CO + methane (C) -> propyne (C#CC) + CC(Cl)CO | 1.1 | -0.2 |
| C=C(C)C(Cl)CO + 1,3-butadiene (C=CC=C) -> CC1(C(Cl)CO)CC=CCC1 | -38.1 | -22.3 |
| C=C(C)C(Cl)CO + water (O) -> CC(C)(O)C(Cl)CO | -13.4 | -0.8 |
| C=C(C)C(Cl)CO + water (O) -> CC(CO)C(Cl)CO | -7.3 | 4.2 |
| C=C(C)C(Cl)CO + water (O) -> C=C(C)C(O)CO + hydrogen chloride (Cl) | 4.6 | 5.0 |
| C=C(C)C(Cl)CO + hydrogen bromide (Br) -> CC(CBr)C(Cl)CO | -14.5 | -3.5 |
| C=C(C)C(Cl)CO + chlorine (ClCl) -> C=C(CCl)C(Cl)CO + hydrogen chloride (Cl) | -27.3 | -26.3 |
| C=C(C)C(Cl)CO + hydrogen chloride (Cl) -> CC(C)(Cl)C(Cl)CO | -16.3 | -4.8 |
| C=C(C)C(Cl)CO -> C=C(C)C(=C)Cl + water (O) | 6.9 | -3.8 |
| C=CCC(Cl)CO + 1,3-butadiene (C=CC=C) -> OCC(Cl)CC1CC=CCC1 | -39.6 | -24.3 |
| C=CCC(Cl)CO + water (O) -> C=CCC(O)CO + hydrogen chloride (Cl) | 3.6 | 4.5 |
| C=CCC(Cl)CO + bromine (BrBr) -> OCC(Cl)CC(Br)CBr | -30.0 | -18.3 |
| C=CCC(Cl)CO -> C=CCC=CO + hydrogen chloride (Cl) | 12.6 | 2.1 |
| C=CCC(Cl)CO + hydrogen chloride (Cl) -> CC(Cl)CC(Cl)CO | -16.4 | -5.6 |
| C=CCC(Cl)CO + water (O) -> CC(O)CC(Cl)CO | -12.6 | -1.3 |
| C=CCC(Cl)CO + water (O) -> OCCCC(Cl)CO | -9.3 | 2.1 |
| C=CCC(Cl)CO + hydrogen bromide (Br) -> OCC(Cl)CCCBr | -17.8 | -6.5 |
| CC(=O)NC(Cl)CO + water (O) -> acetic acid (CC(=O)O) + NC(Cl)CO | 1.8 | 0.8 |
| CC(=O)NC(Cl)CO + methane (C) -> ethane (CC) + O=CNC(Cl)CO | 9.5 | 9.3 |
| CC(=O)NC(Cl)CO -> C=C(Cl)NC(C)=O + water (O) | 12.2 | 0.9 |
| CC(=O)NC(Cl)CO + chlorine (ClCl) -> CC(=O)NC(Cl)(Cl)CO + hydrogen chloride (Cl) | -23.4 | -22.0 |
| CC(=O)NC(Cl)CO -> CC(=O)NC(Cl)C=O + hydrogen ([H][H]) | 21.7 | 12.6 |
| CC(=O)NC(Cl)CO + water (O) -> CC(=O)NC(O)CO + hydrogen chloride (Cl) | 0.8 | 2.3 |
| CC(=O)NC(Cl)CO -> CC(=O)NC=CO + hydrogen chloride (Cl) | 10.1 | 0.2 |
| CC(=O)NC(Cl)CO + chlorine (ClCl) -> O=C(CCl)NC(Cl)CO + hydrogen chloride (Cl) | -26.0 | -24.9 |
| CC(C)C(Cl)CO -> CC(C)C=CO + hydrogen chloride (Cl) | 13.3 | 2.2 |
| CC(C)C(Cl)CO -> C=C(Cl)C(C)C + water (O) | 8.8 | -2.5 |
| CC(C)C(Cl)CO + methane (C) -> isobutane (CC(C)C) + OCCCl | 5.2 | 3.6 |
| CC(C)C(Cl)CO + methane (C) -> CC(Cl)CO + propane (CCC) | 3.5 | 1.6 |
| CC(C)C(Cl)CO + chlorine (ClCl) -> CC(C)C(Cl)(Cl)CO + hydrogen chloride (Cl) | -28.8 | -27.6 |
| CC(C)C(Cl)CO -> CC(C)C(Cl)C=O + hydrogen ([H][H]) | 20.2 | 11.1 |
| CC(C)C(Cl)CO -> CC(C)=CCO + hydrogen chloride (Cl) | 15.8 | 4.1 |
| CC(C)C(Cl)CO + water (O) -> CC(C)C(O)CO + hydrogen chloride (Cl) | 5.2 | 5.6 |
| COc1ccc(C(Cl)CO)cc1 + chlorine (ClCl) -> COc1ccc(C(Cl)CO)cc1Cl + hydrogen chloride (Cl) | -27.3 | -26.7 |
| COc1ccc(C(Cl)CO)cc1 -> COc1ccc(C(Cl)C=O)cc1 + hydrogen ([H][H]) | 21.2 | 12.1 |
| COc1ccc(C(Cl)CO)cc1 + nitric acid (O[N+](=O)[O-]) -> COc1ccc(C(Cl)CO)cc1[N+](=O)[O-] + water (O) | -23.9 | -22.6 |
| COc1ccc(C(Cl)CO)cc1 + methane (C) -> COc1ccc(C)cc1 + OCCCl | 5.3 | 2.2 |
| COc1ccc(C(Cl)CO)cc1 + chlorine (ClCl) -> COc1ccc(C(Cl)C(O)Cl)cc1 + hydrogen chloride (Cl) | -31.1 | -30.2 |
| COc1ccc(C(Cl)CO)cc1 + chlorine (ClCl) -> COc1ccc(C(Cl)(Cl)CO)cc1 + hydrogen chloride (Cl) | -25.9 | -24.8 |
| COc1ccc(C(Cl)CO)cc1 -> COc1ccc(C=CO)cc1 + hydrogen chloride (Cl) | 10.2 | -0.4 |
| COc1ccc(C(Cl)CO)cc1 + chlorine (ClCl) -> COc1ccc(C(Cl)CO)c(Cl)c1 + hydrogen chloride (Cl) | -28.6 | -27.9 |